# Conformers, calculated (gas phase, atoms numbered as in the SMILES, hydrogens last, machine-learned potential, ±0.4 kJ/mol)

## CSc1cc(NC(C)=O)ccc1N[C@@H]1OCCS1

| conformer | shape | energy above the lowest (kJ/mol) |
| --- | --- | --- |
| 1 | C1-S2-C3-C4 -101°; C4-C5-N6-C7 179°; C5-N6-C7-C8 178°; C11-C12-N13-C14 27°; C12-N13-C14-O15 -86° | 0.0 |
| 2 | C1-S2-C3-C4 109°; C4-C5-N6-C7 -179°; C5-N6-C7-C8 -176°; C11-C12-N13-C14 14°; C12-N13-C14-O15 -178° | 6.0 |
| 3 | C1-S2-C3-C4 104°; C4-C5-N6-C7 -173°; C5-N6-C7-C8 177°; C11-C12-N13-C14 23°; C12-N13-C14-O15 -94° | 7.2 |
| 4 | C1-S2-C3-C4 98°; C4-C5-N6-C7 -175°; C5-N6-C7-C8 176°; C11-C12-N13-C14 -44°; C12-N13-C14-O15 75° | 8.5 |
| 5 | C1-S2-C3-C4 -94°; C4-C5-N6-C7 -177°; C5-N6-C7-C8 177°; C11-C12-N13-C14 40°; C12-N13-C14-O15 -175° | 9.3 |

## CSc1cc(NO)c2n[nH]c(S(C)(=O)=O)c2c1

| conformer | shape | energy above the lowest (kJ/mol) |
| --- | --- | --- |
| 1 | C1-S2-C3-C4 -179°; C4-C5-N6-O7 -26°; C5-N6-O7-H23 121°; N10-C11-S12-C13 -99° | 0.0 |
| 2 | C1-S2-C3-C4 59°; C4-C5-N6-O7 -27°; C5-N6-O7-H23 122°; N10-C11-S12-C13 104° | 6.5 |
| 3 | C1-S2-C3-C4 60°; C4-C5-N6-O7 26°; C5-N6-O7-H23 -124°; N10-C11-S12-C13 106° | 7.2 |

## CSc1cc(NO)cc(C(=O)Nc2cocn2)c1

| conformer | shape | energy above the lowest (kJ/mol) |
| --- | --- | --- |
| 1 | C1-S2-C3-C4 180°; C4-C5-N6-O7 157°; C5-N6-O7-H24 124°; C8-C9-C10-O11 -158°; C9-C10-N12-C13 180° | 0.0 |
| 2 | C1-S2-C3-C4 -178°; C4-C5-N6-O7 159°; C5-N6-O7-H24 124°; C8-C9-C10-O11 163°; C9-C10-N12-C13 180° | 0.7 |
| 3 | C1-S2-C3-C4 0°; C4-C5-N6-O7 -27°; C5-N6-O7-H24 124°; C8-C9-C10-O11 19°; C9-C10-N12-C13 180° | 1.1 |
| 4 | C1-S2-C3-C4 -179°; C4-C5-N6-O7 -23°; C5-N6-O7-H24 121°; C8-C9-C10-O11 155°; C9-C10-N12-C13 -179° | 1.7 |
| 5 | C1-S2-C3-C4 -1°; C4-C5-N6-O7 -158°; C5-N6-O7-H24 -119°; C8-C9-C10-O11 24°; C9-C10-N12-C13 180° | 3.4 |

## CSc1cc(NO)cc2oc(O)nc12

| conformer | shape | energy above the lowest (kJ/mol) |
| --- | --- | --- |
| 1 | C1-S2-C3-C4 -133°; C4-C5-N6-O7 157°; C5-N6-O7-H20 124°; O10-C11-O12-H22 -180° | 0.0 |
| 2 | C1-S2-C3-C4 133°; C4-C5-N6-O7 -29°; C5-N6-O7-H20 121°; O10-C11-O12-H22 179° | 2.9 |
| 3 | C1-S2-C3-C4 -135°; C4-C5-N6-O7 156°; C5-N6-O7-H20 124°; O10-C11-O12-H22 -1° | 8.2 |
| 4 | C1-S2-C3-C4 140°; C4-C5-N6-O7 -27°; C5-N6-O7-H20 122°; O10-C11-O12-H22 1° | 11.4 |

## CSc1cc(NOC(F)F)cc(C#N)c1NCc1ncn[nH]1

| conformer | shape | energy above the lowest (kJ/mol) |
| --- | --- | --- |
| 1 | C1-S2-C3-C4 -95°; C4-C5-N6-O7 158°; C5-N6-O7-C8 118°; N6-O7-C8-F9 169°; C12-C15-N16-C17 40° | 0.0 |
| 2 | C1-S2-C3-C4 -91°; C4-C5-N6-O7 -33°; C5-N6-O7-C8 121°; N6-O7-C8-F9 -76°; C12-C15-N16-C17 41° | 0.4 |
| 3 | C1-S2-C3-C4 103°; C4-C5-N6-O7 57°; C5-N6-O7-C8 -130°; N6-O7-C8-F9 -59°; C12-C15-N16-C17 30° | 2.3 |
| 4 | C1-S2-C3-C4 -102°; C4-C5-N6-O7 137°; C5-N6-O7-C8 129°; N6-O7-C8-F9 -60°; C12-C15-N16-C17 58°; hydrogen bond N22-H···N14 2.17 Å | 6.4 |
| 5 | C1-S2-C3-C4 -103°; C4-C5-N6-O7 -158°; C5-N6-O7-C8 -136°; N6-O7-C8-F9 168°; C12-C15-N16-C17 -47°; hydrogen bond N22-H···N14 2.13 Å | 6.9 |

## CSc1cc(O)c([P@@](C)[C@@H](Cl)CCl)c(S(C)(=O)=O)c1

| conformer | shape | energy above the lowest (kJ/mol) |
| --- | --- | --- |
| 1 | C1-S2-C3-C4 1°; C4-C5-O6-H24 -180°; C5-C7-P8-C9 132°; C7-P8-C10-Cl11 44°; P8-C10-C12-Cl13 68° | 0.0 |
| 2 | C1-S2-C3-C4 178°; C4-C5-O6-H24 -180°; C5-C7-P8-C9 133°; C7-P8-C10-Cl11 46°; P8-C10-C12-Cl13 69° | 0.6 |
| 3 | C1-S2-C3-C4 180°; C4-C5-O6-H24 0°; C5-C7-P8-C9 -58°; C7-P8-C10-Cl11 74°; P8-C10-C12-Cl13 -49° | 1.1 |
| 4 | C1-S2-C3-C4 -3°; C4-C5-O6-H24 179°; C5-C7-P8-C9 142°; C7-P8-C10-Cl11 61°; P8-C10-C12-Cl13 176° | 4.7 |
| 5 | C1-S2-C3-C4 -178°; C4-C5-O6-H24 177°; C5-C7-P8-C9 142°; C7-P8-C10-Cl11 73°; P8-C10-C12-Cl13 -51° | 6.6 |